Computed enthalpies of isomers of C7H13Cl (isolated molecules, 298.15 K, machine-learned potential, ±0.8 kJ/mol):

isomer,enthalpy above the lowest of these (kJ/mol)
CC(C)C/C=C/CCl,0
CC(C)C/C=C\CCl,5